Computed conformers (isolated molecules, atoms numbered as in the SMILES, hydrogens last, machine-learned potential, ±0.4 kJ/mol)

C[C@H](c1ccccc1)[C@H]1N(/C=N/O)CCN1B(O)O:

{"conformer": "1", "shape": "C1-C2-C3-C4 -47°; C1-C2-C9-N10 65°; C9-N10-C11-N12 -159°; C11-N12-O13-H31 -180°; C15-N16-B17-O18 2°", "relative_energy_kj_per_mol": 0.0}
{"conformer": "2", "shape": "C1-C2-C3-C4 -46°; C1-C2-C9-N10 63°; C9-N10-C11-N12 15°; C11-N12-O13-H31 -179°; C15-N16-B17-O18 178°", "relative_energy_kj_per_mol": 0.5}
{"conformer": "3", "shape": "C1-C2-C3-C4 -38°; C1-C2-C9-N10 73°; C9-N10-C11-N12 164°; C11-N12-O13-H31 178°; C15-N16-B17-O18 -178°", "relative_energy_kj_per_mol": 1.3}
{"conformer": "4", "shape": "C1-C2-C3-C4 -49°; C1-C2-C9-N10 -175°; C9-N10-C11-N12 -156°; C11-N12-O13-H31 180°; C15-N16-B17-O18 11°", "relative_energy_kj_per_mol": 5.8}
{"conformer": "5", "shape": "C1-C2-C3-C4 138°; C1-C2-C9-N10 -175°; C9-N10-C11-N12 12°; C11-N12-O13-H31 -173°; C15-N16-B17-O18 13°", "relative_energy_kj_per_mol": 12.4}

C[C@H](c1ccccc1)[C@H]1N(/C=N\O)CCN1B(O)O:

{"conformer": "1", "shape": "C1-C2-C3-C4 -23°; C1-C2-C9-N10 -61°; C9-N10-C11-N12 -23°; C11-N12-O13-H31 -176°; C15-N16-B17-O18 -174°", "relative_energy_kj_per_mol": 0.0}
{"conformer": "2", "shape": "C1-C2-C3-C4 157°; C1-C2-C9-N10 -61°; C9-N10-C11-N12 -178°; C11-N12-O13-H31 -180°; C15-N16-B17-O18 -171°", "relative_energy_kj_per_mol": 0.3}
{"conformer": "3", "shape": "C1-C2-C3-C4 -47°; C1-C2-C9-N10 -173°; C9-N10-C11-N12 -178°; C11-N12-O13-H31 -179°; C15-N16-B17-O18 -170°", "relative_energy_kj_per_mol": 12.3}
{"conformer": "4", "shape": "C1-C2-C3-C4 -47°; C1-C2-C9-N10 64°; C9-N10-C11-N12 -7°; C11-N12-O13-H31 -180°; C15-N16-B17-O18 -3°", "relative_energy_kj_per_mol": 15.0}
{"conformer": "5", "shape": "C1-C2-C3-C4 141°; C1-C2-C9-N10 -179°; C9-N10-C11-N12 -14°; C11-N12-O13-H31 173°; C15-N16-B17-O18 -174°", "relative_energy_kj_per_mol": 28.6}

C[C@H](c1ccccc1)[C@@H]1N(/C=N/O)CCN1B(O)O:

{"conformer": "1", "shape": "C1-C2-C3-C4 149°; C1-C2-C9-N10 -170°; C9-N10-C11-N12 162°; C11-N12-O13-H31 180°; C15-N16-B17-O18 -13°", "relative_energy_kj_per_mol": 0.0}
{"conformer": "2", "shape": "C1-C2-C3-C4 -45°; C1-C2-C9-N10 -177°; C9-N10-C11-N12 -157°; C11-N12-O13-H31 -180°; C15-N16-B17-O18 -13°", "relative_energy_kj_per_mol": 3.1}
{"conformer": "3", "shape": "C1-C2-C3-C4 -42°; C1-C2-C9-N10 -59°; C9-N10-C11-N12 157°; C11-N12-O13-H31 -179°; C15-N16-B17-O18 168°", "relative_energy_kj_per_mol": 3.3}
{"conformer": "4", "shape": "C1-C2-C3-C4 136°; C1-C2-C9-N10 -57°; C9-N10-C11-N12 -16°; C11-N12-O13-H31 -180°; C15-N16-B17-O18 -10°", "relative_energy_kj_per_mol": 5.7}

C[Si](C)(CNN)c1n[nH]c(F)c1Cl:

{"conformer": "1", "shape": "C1-Si2-C4-N5 176°; Si2-C4-N5-N6 -179°; C4-N5-N6-H23 33°; C1-Si2-C7-N8 -119°", "relative_energy_kj_per_mol": 0.0}
{"conformer": "2", "shape": "C1-Si2-C4-N5 176°; Si2-C4-N5-N6 178°; C4-N5-N6-H23 83°; C1-Si2-C7-N8 -121°", "relative_energy_kj_per_mol": 3.4}
{"conformer": "3", "shape": "C1-Si2-C4-N5 -62°; Si2-C4-N5-N6 -175°; C4-N5-N6-H23 -84°; C1-Si2-C7-N8 -3°", "relative_energy_kj_per_mol": 4.1}
{"conformer": "4", "shape": "C1-Si2-C4-N5 -71°; Si2-C4-N5-N6 -178°; C4-N5-N6-H23 31°; C1-Si2-C7-N8 -1°", "relative_energy_kj_per_mol": 5.4}
{"conformer": "5", "shape": "C1-Si2-C4-N5 -68°; Si2-C4-N5-N6 -179°; C4-N5-N6-H23 -85°; C1-Si2-C7-N8 -120°", "relative_energy_kj_per_mol": 5.9}

C(=C\c1cc[nH]n1)/c1ccccc1:

{"conformer": "1", "shape": "C1-C2-C3-C4 0°; C2-C1-C8-C9 0°", "relative_energy_kj_per_mol": 0.0}
{"conformer": "2", "shape": "C1-C2-C3-C4 -179°; C2-C1-C8-C9 -167°", "relative_energy_kj_per_mol": 3.3}

C=C[C@H](F)OC/C=C/OC(C)=O:

{"conformer": "1", "shape": "C1-C2-C3-F4 -115°; C2-C3-O5-C6 -173°; C3-O5-C6-C7 72°; O5-C6-C7-C8 -118°; C7-C8-O9-C10 179°", "relative_energy_kj_per_mol": 0.0}
{"conformer": "2", "shape": "C1-C2-C3-F4 -5°; C2-C3-O5-C6 -168°; C3-O5-C6-C7 75°; O5-C6-C7-C8 -117°; C7-C8-O9-C10 -177°", "relative_energy_kj_per_mol": 1.6}
{"conformer": "3", "shape": "C1-C2-C3-F4 -114°; C2-C3-O5-C6 -174°; C3-O5-C6-C7 169°; O5-C6-C7-C8 119°; C7-C8-O9-C10 -177°", "relative_energy_kj_per_mol": 2.3}
{"conformer": "4", "shape": "C1-C2-C3-F4 -114°; C2-C3-O5-C6 -175°; C3-O5-C6-C7 -96°; O5-C6-C7-C8 -117°; C7-C8-O9-C10 179°", "relative_energy_kj_per_mol": 4.4}
{"conformer": "5", "shape": "C1-C2-C3-F4 -7°; C2-C3-O5-C6 -172°; C3-O5-C6-C7 172°; O5-C6-C7-C8 -1°; C7-C8-O9-C10 179°", "relative_energy_kj_per_mol": 5.7}